## Bond strengths (computed, gas phase, 298.15 K, machine-learned potential, ±0.02 eV)

### O=C(O)CC(Cl)CO

| bond | radicals formed | bond dissociation enthalpy (eV) |
| --- | --- | --- |
| C-Cl | O=C(O)C[CH]CO + [Cl] | 3.635 |
| C-C | [CH2]C(=O)O + OC[CH]Cl | 3.690 |
| C-C | O=C(O)C[CH]Cl + [CH2]O | 3.742 |
| C-C | O=[C]O + [CH2]C(Cl)CO | 3.952 |
| C-H | O=C(O)CC(Cl)[CH]O + [H] | 4.110 |
| C-O | [CH2]C(Cl)CC(=O)O + [OH] | 4.119 |
| C-H | O=C(O)[CH]C(Cl)CO + [H] | 4.125 |
| C-H | O=C(O)C[C](Cl)CO + [H] | 4.184 |
| O-H | [O]CC(Cl)CC(=O)O + [H] | 4.602 |
| C-O | O=[C]CC(Cl)CO + [OH] | 4.724 |
| O-H | [O]C(=O)CC(Cl)CO + [H] | 4.779 |

### O=[N+]([O-])C(Cl)CO

| bond | radicals formed | bond dissociation enthalpy (eV) |
| --- | --- | --- |
| C-N | O=[N+][O-] + OC[CH]Cl | 2.394 |
| C-Cl | O=[N+]([O-])[CH]CO + [Cl] | 3.377 |
| C-C | O=[N+]([O-])[CH]Cl + [CH2]O | 3.648 |
| C-H | O=[N+]([O-])C(Cl)[CH]O + [H] | 4.020 |
| C-H | O=[N+]([O-])[C](Cl)CO + [H] | 4.095 |
| C-O | [CH2]C(Cl)[N+](=O)[O-] + [OH] | 4.138 |
| O-H | [O]CC(Cl)[N+](=O)[O-] + [H] | 4.683 |